**Effects of one substituent (calculated, gas phase, 298.15 K, ±2 kJ/mol)**

Bond dissociation enthalpy:

substituent: molecule; product; bond dissociation enthalpy (kJ/mol)
mercapto: CS(=O)c1ccc(S)[nH]1; CS(=O)c1[c]cc(S)[nH]1 + [H]; 500.6
4-methylphenyl: Cc1ccc(-c2ccc(S(C)=O)[nH]2)cc1; Cc1ccc(-c2c[c]c(S(C)=O)[nH]2)cc1 + [H]; 501.1
methylthio: CSc1ccc(S(C)=O)[nH]1; CSc1c[c]c(S(C)=O)[nH]1 + [H]; 499.9
4-chlorophenyl: CS(=O)c1ccc(-c2ccc(Cl)cc2)[nH]1; CS(=O)c1[c]cc(-c2ccc(Cl)cc2)[nH]1 + [H]; 501.7
bromo: CS(=O)c1ccc(Br)[nH]1; CS(=O)c1[c]cc(Br)[nH]1 + [H]; 501.2
nitro: CS(=O)c1ccc([N+](=O)[O-])[nH]1; CS(=O)c1[c]cc([N+](=O)[O-])[nH]1 + [H]; 503.5
H: CS(=O)c1ccc[nH]1; CS(=O)c1[c]cc[nH]1 + [H]; 501.3

amino: Nc1ccc2ccc(C3CC3)cc2n1; Nc1ccc2c[c]c(C3CC3)cc2n1 + [H]; 470.6
cyano: N#Cc1ccc2ccc(C3CC3)cc2n1; N#Cc1ccc2c[c]c(C3CC3)cc2n1 + [H]; 470.2
methoxy: COc1ccc2ccc(C3CC3)cc2n1; COc1ccc2c[c]c(C3CC3)cc2n1 + [H]; 470.7
aminomethyl: NCc1ccc2ccc(C3CC3)cc2n1; NCc1ccc2c[c]c(C3CC3)cc2n1 + [H]; 469.8
acetamido: CC(=O)Nc1ccc2ccc(C3CC3)cc2n1; CC(=O)Nc1ccc2c[c]c(C3CC3)cc2n1 + [H]; 470.2
tert-butyl: CC(C)(C)c1ccc2ccc(C3CC3)cc2n1; CC(C)(C)c1ccc2c[c]c(C3CC3)cc2n1 + [H]; 469.6
hydroxymethyl: OCc1ccc2ccc(C3CC3)cc2n1; OCc1ccc2c[c]c(C3CC3)cc2n1 + [H]; 469.6
cyclopropyl: c1cc2ccc(C3CC3)nc2cc1C1CC1; [c]1cc2ccc(C3CC3)nc2cc1C1CC1 + [H]; 473.0
trifluoromethyl: FC(F)(F)c1ccc2ccc(C3CC3)cc2n1; FC(F)(F)c1ccc2c[c]c(C3CC3)cc2n1 + [H]; 470.0
methoxycarbonyl: COC(=O)c1ccc2ccc(C3CC3)cc2n1; COC(=O)c1ccc2c[c]c(C3CC3)cc2n1 + [H]; 469.5
acetyl: CC(=O)c1ccc2ccc(C3CC3)cc2n1; CC(=O)c1ccc2c[c]c(C3CC3)cc2n1 + [H]; 469.7
dimethylamino: CN(C)c1ccc2ccc(C3CC3)cc2n1; CN(C)c1ccc2c[c]c(C3CC3)cc2n1 + [H]; 470.6

Proton affinity:

substituent: molecule; product; proton affinity (kJ/mol)
nitro: O=[N+]([O-])C1COCO1; O=[N+]([O-])C1COC[OH+]1; 746.2
vinyl: C=CC1COCO1; C=CC1COC[OH+]1; 809.1
carboxy: O=C(O)C1COCO1; O=C(O)C1COC[OH+]1; 806.0
4-chlorophenyl: Clc1ccc(C2COCO2)cc1; Clc1ccc(C2COC[OH+]2)cc1; 811.6
acetyl: CC(=O)C1COCO1; CC(=O)C1COC[OH+]1; 826.9
hydroxy: OC1COCO1; OC1COC[OH+]1; 783.8
mercapto: SC1COCO1; SC1COC[OH+]1; 778.8
allyl: C=CCC1COCO1; C=CCC1COC[OH+]1; 828.1
formyl: O=CC1COCO1; O=CC1COC[OH+]1; 801.4
isopropyl: CC(C)C1COCO1; CC(C)C1COC[OH+]1; 811.6
silyl: [SiH3]C1COCO1; [SiH3]C1COC[OH+]1; 798.0
phenyl: c1ccc(C2COCO2)cc1; c1ccc(C2COC[OH+]2)cc1; 822.6